## Reaction enthalpies from bond strengths (computed, gas phase, 298.15 K, bond dissociation enthalpies in kcal/mol, from a machine-learned potential, ±0.5 kcal/mol)

OCCCCC1CC1 + Br (hydrogen bromide) → BrCCCCC1CC1 + O (water); broken C-O in OCCCCC1CC1 93.9, Br-H in Br (hydrogen bromide) 87.2; formed C-Br in BrCCCCC1CC1 71.4, O-H in O (water) 118.6; ΔH 181.1 - 190.0 = -8.9 kcal/mol